Enthalpies of homolysis of COC(=O)c1cccc(NCCO)c1, calculated (isolated molecules, 298.15 K, ±0.03 eV):

bond: radicals formed | enthalpy of homolysis (eV)
- C-H: COC(=O)c1[c]ccc(NCCO)c1 + [H] | 4.961
- C-H: COC(=O)c1[c]c(NCCO)ccc1 + [H] | 4.911
- C-H: COC(=O)c1c[c]cc(NCCO)c1 + [H] | 4.889
- C-H: COC(=O)c1cc[c]c(NCCO)c1 + [H] | 4.883
- C-C: CO[C]=O + OCCNc1c[c]ccc1 | 4.674
- O-H: COC(=O)c1cccc(NCC[O])c1 + [H] | 4.558
- C-N: COC(=O)c1c[c]ccc1 + [NH]CCO | 4.350
- C-O: C[O] + O=[C]c1cccc(NCCO)c1 | 4.333
- C-H: [CH2]OC(=O)c1cccc(NCCO)c1 + [H] | 4.280
- C-O: [CH2]CNc1cccc(C(=O)OC)c1 + [OH] | 4.133
- C-H: COC(=O)c1cccc(NC[CH]O)c1 + [H] | 4.085
- C-H: COC(=O)c1cccc(N[CH]CO)c1 + [H] | 3.912
- N-H: COC(=O)c1cccc([N]CCO)c1 + [H] | 3.810
- C-O: [CH3] + [O]C(=O)c1cccc(NCCO)c1 | 3.762
- C-C: [CH2]Nc1cccc(C(=O)OC)c1 + [CH2]O | 3.419
- C-N: COC(=O)c1cccc([NH])c1 + [CH2]CO | 3.266